## Calculated geometry (isolated molecules, Å, at the energy minimum)

### CC(C)(C)[C@H]1OCC[C@@H]2S[C@H](S)N[C@H]12, C10H19NOS2

33
C10H19NOS2
H 0.08 3.01 -1.82
H -0.40 -2.41 0.58
C -1.00 1.79 0.71
H -1.24 -0.70 -2.66
S -1.54 2.05 2.42
H -1.94 -1.45 -1.22
C 1.36 -1.45 -2.23
C -0.62 0.29 0.64
C -0.88 0.40 2.96
C 0.57 2.32 -1.14
H 0.09 -0.65 4.82
H 1.35 -2.34 0.37
S -0.02 0.65 4.52
H 1.32 -2.42 -2.72
H -0.02 3.70 0.44
C 0.24 -1.33 -1.20
H -1.14 -2.45 -2.42
H -1.53 -0.29 0.51
H -1.84 1.99 0.05
H 0.38 -3.41 -0.66
N -0.02 -0.09 1.91
H -1.72 -0.27 3.10
H 1.65 2.40 -1.28
H 0.89 0.35 2.02
H 1.28 -0.67 -2.99
C 0.20 2.64 0.32
H 2.34 -1.36 -1.75
O 0.12 1.03 -1.53
H 1.02 2.41 0.99
C 0.40 -2.43 -0.16
C -1.11 -1.48 -1.92
C 0.35 0.05 -0.53
H 1.38 0.15 -0.15

Rotational constants (GHz): 0.890, 0.367, 0.301

### CC(C)(C)[C@H]1OCCNC[C@H]1CC1(OC(F)(F)F)CCCC1, C16H28F3NO2

50
C16H28F3NO2
H 0.33 -2.77 -2.97
C 2.28 1.47 1.05
H 1.42 2.36 -1.85
H -3.74 0.60 -0.88
H -2.38 0.22 -1.95
C 0.59 0.38 -0.56
H 2.91 0.74 0.55
H 2.94 4.33 -0.57
C 2.83 3.25 -0.44
C -2.79 -0.74 1.34
H 2.53 3.53 1.70
H -3.24 -2.21 -1.74
O -0.78 -1.76 -1.66
H -1.11 -2.52 0.24
F -1.49 3.11 2.21
C 0.12 -0.77 0.34
N 1.79 -2.41 -0.54
C -0.14 -2.97 -2.01
C 1.43 2.76 -0.84
C 1.04 1.64 0.16
H 0.69 3.55 -0.80
C -3.44 -2.01 -0.68
C 3.00 2.82 1.02
H -2.21 0.09 1.76
H -0.19 0.66 -1.26
H 4.05 2.73 1.31
H 0.44 -3.99 -0.19
H -4.47 -1.66 -0.59
H 2.05 1.10 2.04
H -2.58 -1.63 1.94
H 1.51 -4.21 -1.56
H 0.91 -2.47 1.39
H 1.43 0.03 -1.17
C 0.91 -3.47 -1.02
H -3.84 -0.49 1.46
H 2.09 -1.19 1.11
C -0.22 2.96 1.84
H 3.58 2.76 -1.05
F 0.48 2.67 2.95
C -2.47 -0.97 -0.13
F 0.22 4.16 1.43
H 2.69 -2.79 -0.33
H -0.21 -0.37 1.30
H -2.12 1.16 -0.46
H -3.35 -2.95 -0.13
C 1.27 -1.74 0.65
O -0.17 2.02 0.91
C -2.68 0.34 -0.91
C -1.05 -1.55 -0.28
H -0.89 -3.77 -2.14

Rotational constants (GHz): 0.417, 0.206, 0.163

### CC(C)(C)[C@H]1OCCNC[C@@H]1CC1(OC(F)(F)F)CCCC1, C16H28F3NO2

50
C16H28F3NO2
H 1.36 -1.31 -1.88
H -2.63 -0.29 3.84
H 3.80 -2.50 -1.90
C 2.43 1.61 0.35
H -1.01 1.08 2.49
C -1.20 0.82 0.01
H -2.84 2.93 -0.71
H -2.27 3.07 -2.38
C -0.52 1.05 -2.42
H -3.20 0.81 -2.84
H -3.73 -0.28 2.44
C 1.82 -0.76 0.18
H -3.70 0.57 -1.16
H 3.69 -0.75 -1.98
H -2.65 -0.61 -1.95
O 1.96 0.59 -0.38
H 0.38 1.58 -2.11
H -0.35 1.45 0.28
H -2.57 1.86 2.74
H 3.31 -0.43 1.77
C -2.00 2.74 -1.37
H -1.69 -2.57 0.54
F 1.93 1.66 1.59
C -1.91 -1.52 0.78
H -0.28 0.00 -2.57
H 2.75 -2.07 1.55
H -2.35 -2.27 2.62
H 4.68 -2.39 0.30
C -2.67 -0.27 2.75
H -2.87 -1.27 0.33
F 2.10 2.74 -0.26
C 3.47 -1.62 -1.36
C -2.88 0.45 -1.86
C 0.51 -0.91 0.93
C -1.65 1.25 -1.41
C 3.04 -1.17 1.02
F 3.76 1.60 0.48
C -0.80 -0.67 0.15
H 4.91 -0.68 -0.00
C 4.17 -1.48 0.01
C -2.07 1.03 2.25
H -1.15 3.32 -1.03
H 0.53 -0.30 1.83
H -0.66 -1.06 -0.86
N -1.94 -1.42 2.24
H -0.84 1.45 -3.38
C 1.97 -1.65 -1.05
O -2.29 1.18 0.86
H 1.65 -2.66 -0.77
H 0.49 -1.94 1.29

Rotational constants (GHz): 0.393, 0.218, 0.199

### CC(C)(C)[C@H]1OCO[C@H]2CCCN[C@H]12, C11H21NO2

35
C11H21NO2
H 0.02 3.05 1.96
C 0.39 0.91 1.80
H 0.85 2.34 3.34
H -2.20 -1.89 -2.45
N -1.03 -1.26 0.03
H -1.70 1.18 2.34
H -1.92 -0.78 -0.04
H -0.68 0.56 3.63
H 0.98 -0.91 -0.31
H -1.08 0.41 -2.11
O 0.93 0.71 -2.42
O 1.18 1.68 -0.32
C 0.12 0.95 0.29
C 1.52 -0.06 2.13
C -0.12 -0.11 -1.95
C -1.22 -2.32 -2.23
H -1.18 -3.29 -2.73
C 0.96 1.90 -1.68
C -0.87 0.50 2.56
H 0.86 -1.88 -2.62
H -1.18 -0.51 2.32
C -0.12 -1.40 -2.74
H -1.92 -3.11 -0.33
H 1.73 2.63 1.83
H -0.17 -3.06 -0.50
H 1.80 2.49 -2.05
H 2.41 0.16 1.53
H -0.25 -1.18 -3.80
H 1.22 -1.09 1.95
H -0.82 1.50 0.12
C 0.03 -0.39 -0.45
C -1.09 -2.51 -0.72
H 1.79 0.03 3.18
C 0.77 2.32 2.26
H 0.01 2.44 -1.82

Rotational constants (GHz): 1.060, 0.567, 0.415

### CC(C)(C)[C@H]1OCO[C@@H]2CCCN[C@@H]21, C11H21NO2

35
C11H21NO2
O 1.51 -1.75 -0.65
H -2.72 -2.65 -0.33
C -0.81 -3.33 0.43
C -1.57 2.22 -0.15
H -2.03 1.55 0.58
H 1.61 3.01 -1.24
C -0.05 2.09 -0.17
C 0.33 0.67 -0.59
C 0.37 -2.74 1.21
H 0.13 1.77 1.98
C 2.19 -0.62 -1.16
H 2.04 -0.64 -2.25
N -1.38 -1.07 -0.42
H 1.20 -3.45 1.27
H 0.24 4.09 -0.94
H 0.13 2.85 -2.20
C -1.88 -2.26 0.25
H -1.06 -1.34 -1.35
C 0.52 3.07 -1.20
H -0.04 0.51 -1.62
H -2.28 -1.96 1.22
H -0.47 -3.67 -0.55
H 3.26 -0.68 -0.93
H -1.21 -4.19 0.96
H 0.05 -2.51 2.23
H -1.84 3.24 0.11
C 0.53 2.42 1.20
O 1.75 0.57 -0.60
C -0.25 -0.46 0.28
H 1.61 2.33 1.20
H 1.60 -0.98 1.27
H 0.27 3.45 1.47
H -0.63 -0.07 1.23
H -2.00 1.98 -1.12
C 0.88 -1.45 0.59

Rotational constants (GHz): 1.165, 0.535, 0.437

### CC(C)(C)[C@H]1OO[C@]23CCC[C@H]2CN[C@H](/C=N/O)[C@@H]13, C14H24N2O3

43
C14H24N2O3
H -3.00 0.46 2.70
H -0.04 3.24 -0.26
N 1.09 1.90 0.99
H -0.62 2.30 3.15
C 0.01 -2.09 -1.22
H 0.14 3.69 1.43
H 1.22 -1.43 -2.91
H -0.70 -2.87 0.68
C -1.09 -0.15 1.92
C -0.87 -3.07 -2.00
C -1.95 0.62 2.92
H 4.80 1.02 -2.26
C -0.01 2.84 0.77
H -2.30 2.80 2.98
C -1.33 2.14 1.12
H 0.80 -3.60 0.09
O -2.44 0.31 -0.04
H -0.05 -0.16 2.25
C -1.24 0.68 0.65
H 1.67 -0.04 0.46
H -0.38 -4.04 -2.06
H 2.08 -1.41 -1.37
C 1.34 -1.95 -1.95
C 2.07 1.27 -1.15
H -1.84 -3.20 -1.53
C 0.25 -2.66 0.18
H -1.03 -2.72 -3.02
H 1.97 2.38 1.06
O 3.94 1.44 -2.30
H -0.48 1.34 -1.16
C -1.56 2.07 2.64
H 0.83 -1.99 0.81
C -0.23 0.52 -0.48
H 1.75 -2.94 -2.16
C -0.72 -0.74 -1.23
N 3.26 0.84 -1.23
C 1.20 0.82 -0.02
H -1.43 -1.17 1.77
H -1.77 0.33 3.96
H -2.16 2.63 0.60
H -0.85 -0.47 -2.28
H 1.70 2.02 -1.85
O -2.04 -0.96 -0.66

Rotational constants (GHz): 0.461, 0.367, 0.238